# Proton affinities (computed, isolated molecules, 298.15 K, ±0.5 kcal/mol)

## O=CN(CO)CF

ion formed	atom	proton affinity (kcal/mol)
OCN(C=[OH+])CF	O	199.4

## O=CN(CS)CB(O)O

ion formed	atom	proton affinity (kcal/mol)
OB(O)CN(C=[OH+])CS	O	211.3
O=CN(CS)CB(O)[OH2+]	O	182.6

## O=CN(CS)CBr

ion formed	atom	proton affinity (kcal/mol)
[OH+]=CN(CS)CBr	O	200.4
O=CN(C[SH2+])CBr	S	190.3

## O=CN(CS)CCCl

ion formed	atom	proton affinity (kcal/mol)
[OH+]=CN(CS)CCCl	O	207.5
O=CN(C[SH2+])CCCl	S	190.4

## C=C(C)CN(C)[N+](=O)[O-]

ion formed	atom	proton affinity (kcal/mol)
C=C(C)C[NH+](C)[N+](=O)[O-]	N	198.5

## C=CCCN(C)[N+](=O)[O-]

ion formed	atom	proton affinity (kcal/mol)
C=CCC[NH+](C)[N+](=O)[O-]	N	201.1

## CC#CCN(C)[N+](=O)[O-]

ion formed	atom	proton affinity (kcal/mol)
CC#CC[NH+](C)[N+](=O)[O-]	N	197.8

## CC(=O)CN(C)[N+](=O)[O-]

ion formed	atom	proton affinity (kcal/mol)
CC(=[OH+])CN(C)[N+](=O)[O-]	O	197.5
CC(=O)C[NH+](C)[N+](=O)[O-]	N	197.3